Computed tautomers (isolated molecules, 298.15 K, ±1.5 kJ/mol)

tautomer A: tautomer B, ΔH (A to B) (kJ/mol), ΔG (A to B) (kJ/mol)
- O=NCc1nnoc1C(F)F: ON=Cc1nnoc1C(F)F, -72.8, -71.8
- O=NC=C1N=NON1: ON=Cc1nnon1, -163.4, -163.7
- O=NCc1nnon1: ON=Cc1nnon1, -63.6, -61.8
- ON=C=C1N=NON1: ON=Cc1nnon1, -214.0, -211.3
- O=c1s[nH]nc1C=NO: ON=Cc1nnsc1O, -24.4, -20.8
- O=NCc1nnsc1O: ON=Cc1nnsc1O, -92.7, -90.4
- O=NCc1n[nH]sc1=O: ON=Cc1nnsc1O, -83.5, -79.1
- O=C1SNNC1=C=NO: ON=Cc1nnsc1O, -179.0, -174.1
- O=NC=C1N=NSN1: ON=Cc1nnsn1, -149.1, -148.3
- ON=C=C1N=NSN1: ON=Cc1nnsn1, -213.5, -210.5
- O=NCc1nnsn1: ON=Cc1nnsn1, -61.6, -60.4